Car of single atoms of Be and O, Be13O13, calculated

Start (Å):
O (-5.83, -0.02, -0.03); Be (-4.09, 0.04, 0.00); O (-2.33, -0.01, -0.11); Be (-0.65, -0.06, -0.02); O (1.02, 0.01, 0.07); Be (2.71, -0.06, 0.09); O (4.44, 0.05, 0.01); Be (5.82, 0.31, 0.03); O (5.79, 2.01, 0.08); Be (4.27, 2.32, 0.00); O (2.84, 2.49, -0.03); Be (2.11, 4.08, 0.06); O (0.69, 4.54, 0.10); Be (-1.05, 4.72, -0.11); O (-2.47, 4.19, -0.01); Be (-3.07, 2.84, -0.01); O (-4.57, 2.34, -0.01); Be (-5.59, 1.74, -0.03); O (-1.85, -1.73, -0.05); Be (-5.08, -1.72, 0.04); O (-4.26, -3.17, -0.10); Be (-2.58, -3.17, -0.05); O (5.06, -1.77, -0.02); Be (1.82, -1.72, 0.06); O (2.49, -3.14, 0.05); Be (4.25, -3.16, -0.05)

Relaxed: Be13O13
Energy released: 811 kcal/mol, ±2%